## Reaction energies, computed (gas phase, 298.15 K, machine-learned potential, ±0.02 eV)

| reaction | heat of reaction (eV) | ΔG (eV) |
| --- | --- | --- |
| COC(=O)C(C)=O + ClCl (chlorine) -> CC(=O)C(=O)OCCl + Cl (hydrogen chloride) | -1.184 | -1.157 |
| COC(=O)C(C)=O + CO (methanol) -> COC(=O)C(C)(O)OC | -0.578 | 0.003 |
| COC(=O)CB(O)O + ClCl (chlorine) -> COC(=O)C(Cl)B(O)O + Cl (hydrogen chloride) | -0.948 | -0.913 |
| COC(=O)CB(O)O + C (methane) -> CCB(O)O + COC=O (methyl formate) | 0.672 | 0.556 |
| COC(=O)CBr + ClCl (chlorine) -> O=C(CBr)OCCl + Cl (hydrogen chloride) | -1.202 | -1.170 |
| COC(=O)CBr + C (methane) -> CBr (bromomethane) + COC(C)=O (methyl acetate) | -0.050 | -0.121 |